Computed bond strengths of CC(=O)COC(=O)c1cccc(C(=O)O)c1 (gas phase, 298.15 K, machine-learned potential, ±0.03 eV)

bond: radicals formed | bond dissociation enthalpy (eV)
C-C: acetyl radical (C[C]=O) + [CH2]OC(=O)c1cccc(C(=O)O)c1 | 3.529
C-O: [CH2]C(C)=O + [O]C(=O)c1cccc(C(=O)O)c1 | 3.578
C-C: methyl radical ([CH3]) + O=[C]COC(=O)c1cccc(C(=O)O)c1 | 3.713
C-H: CC(=O)[CH]OC(=O)c1cccc(C(=O)O)c1 + hydrogen atom ([H]) | 3.896
C-H: [CH2]C(=O)COC(=O)c1cccc(C(=O)O)c1 + hydrogen atom ([H]) | 4.198
C-O: CC(=O)C[O] + O=[C]c1cccc(C(=O)O)c1 | 4.327
C-C: CC(=O)COC(=O)c1c[c]ccc1 + O=[C]O | 4.629
C-C: CC(=O)CO[C]=O + O=C(O)c1c[c]ccc1 | 4.727
O-H: CC(=O)COC(=O)c1cccc(C([O])=O)c1 + hydrogen atom ([H]) | 4.760
C-O: CC(=O)COC(=O)c1cccc([C]=O)c1 + hydroxyl radical ([OH]) | 4.760
C-H: CC(=O)COC(=O)c1c[c]cc(C(=O)O)c1 + hydrogen atom ([H]) | 4.920
C-H: CC(=O)COC(=O)c1cc[c]c(C(=O)O)c1 + hydrogen atom ([H]) | 4.947
C-H: CC(=O)COC(=O)c1[c]ccc(C(=O)O)c1 + hydrogen atom ([H]) | 4.948
C-H: CC(=O)COC(=O)c1[c]c(C(=O)O)ccc1 + hydrogen atom ([H]) | 4.986